Calculated positions (bohr) and forces (hartree/bohr, ±0.00018), distorted molecules. Atoms in the order of the SMILES, hydrogens last

CC#C/C=C/C=C\C=C\OC(F)(F)F

Energy above the relaxed shape: 0.0132 hartree

C1: at (-10.325, 1.615, -2.860); force (0.0037, 0.0098, -0.0253)
C2: at (-8.122, 0.075, -2.347); force (-0.0461, 0.0336, -0.0077)
C3: at (-6.338, -1.160, -1.841); force (0.0654, -0.0473, 0.0135)
C4: at (-4.174, -2.752, -1.329); force (0.0003, 0.0148, 0.0060)
C5: at (-1.878, -1.838, -0.624); force (-0.0108, 0.0261, -0.0026)
C6: at (0.244, -3.415, -0.040); force (-0.0253, -0.0198, -0.0088)
C7: at (2.535, -2.686, 0.656); force (0.0538, -0.0054, 0.0110)
C8: at (3.429, -0.103, 0.984); force (0.0025, 0.0251, 0.0010)
C9: at (5.818, 0.546, 1.687); force (-0.0458, -0.0082, -0.0145)
O10: at (6.459, 3.072, 1.966); force (-0.0097, -0.0207, -0.0042)
C11: at (8.873, 3.378, 2.661); force (-0.0195, 0.0450, 0.0129)
F12: at (9.376, 2.358, 4.848); force (0.0040, -0.0129, 0.0234)
F13: at (10.458, 2.513, 1.048); force (0.0280, -0.0163, -0.0305)
F14: at (9.192, 5.872, 2.876); force (0.0041, -0.0012, -0.0003)
H15: at (-10.587, 1.802, -4.934); force (-0.0006, -0.0027, 0.0121)
H16: at (-10.150, 3.525, -2.148); force (0.0039, 0.0025, 0.0038)
H17: at (-12.000, 0.821, -2.069); force (-0.0117, -0.0076, 0.0049)
H18: at (-4.423, -4.780, -1.394); force (-0.0024, -0.0005, -0.0022)
H19: at (-1.605, 0.245, -0.491); force (-0.0055, -0.0182, -0.0020)
H20: at (-0.138, -5.432, -0.231); force (0.0039, 0.0030, 0.0014)
H21: at (4.004, -4.203, 0.962); force (-0.0183, 0.0183, -0.0019)
H22: at (2.086, 1.479, 0.615); force (0.0125, -0.0145, 0.0051)
H23: at (7.210, -0.878, 1.969); force (0.0136, -0.0028, 0.0051)

C#CC/C=C/CC1CCC1

Energy above the relaxed shape: 0.0183 hartree

C1: at (-2.652, 7.848, 0.333); force (0.0215, 0.0582, -0.0409)
C2: at (-3.216, 6.067, 1.508); force (-0.0263, -0.0680, 0.0443)
C3: at (-4.028, 3.848, 2.943); force (0.0707, -0.0164, 0.0077)
C4: at (-3.204, 1.293, 1.779); force (-0.0274, 0.0276, 0.0307)
C5: at (-2.109, 1.019, -0.403); force (0.0271, -0.0070, -0.0299)
C6: at (-1.316, -1.500, -1.456); force (0.0237, 0.0295, -0.0181)
C7: at (1.574, -1.704, -1.707); force (-0.0101, -0.0031, 0.0254)
C8: at (2.712, -4.288, -2.390); force (-0.0037, 0.0038, -0.0282)
C9: at (4.816, -3.796, -0.528); force (0.0306, -0.0393, 0.0180)
C10: at (3.136, -1.929, 0.786); force (-0.0226, 0.0079, 0.0310)
H11: at (-2.070, 9.386, -0.785); force (0.0013, 0.0065, -0.0028)
H12: at (-5.951, 3.813, 3.167); force (-0.0495, 0.0023, 0.0064)
H13: at (-3.144, 3.924, 4.886); force (-0.0111, 0.0017, -0.0180)
H14: at (-3.803, -0.319, 2.861); force (-0.0001, -0.0060, 0.0038)
H15: at (-1.492, 2.699, -1.431); force (-0.0039, -0.0036, -0.0002)
H16: at (-1.981, -2.980, -0.314); force (-0.0100, -0.0216, 0.0162)
H17: at (-2.053, -1.728, -3.347); force (-0.0078, -0.0020, -0.0066)
H18: at (2.354, -0.177, -2.841); force (-0.0007, -0.0002, -0.0037)
H19: at (3.181, -4.550, -4.385); force (0.0009, -0.0039, 0.0030)
H20: at (1.495, -5.799, -1.775); force (-0.0057, -0.0060, 0.0025)
H21: at (5.527, -5.510, 0.624); force (-0.0084, 0.0289, -0.0190)
H22: at (6.411, -2.849, -1.421); force (0.0014, -0.0025, 0.0004)
H23: at (2.000, -2.892, 2.366); force (0.0131, 0.0156, -0.0233)
H24: at (4.016, -0.218, 1.535); force (-0.0032, -0.0024, 0.0013)

C/N=C(\CO)Cc1ccco1

Energy above the relaxed shape: 0.3310 hartree

C1: at (5.025, 2.124, 2.312); force (0.0070, 0.2041, -0.0320)
N2: at (3.053, 2.652, 0.830); force (-0.1264, 0.0198, -0.1362)
C3: at (1.885, 0.984, -0.639); force (0.1956, -0.0505, 0.1847)
C4: at (3.344, -1.827, 0.368); force (-0.2337, 0.0126, -0.1040)
O5: at (2.475, -3.792, -1.356); force (-0.0795, -0.0292, -0.0336)
C6: at (-0.099, 1.154, -2.191); force (-0.0028, -0.0862, -0.1223)
C7: at (-2.554, 0.591, -1.614); force (-0.0089, -0.1238, 0.0063)
C8: at (-4.703, 1.411, -0.926); force (-0.0147, 0.1868, 0.0176)
C9: at (-6.381, 0.084, 0.413); force (0.0332, -0.1176, -0.0262)
C10: at (-5.114, -2.221, -0.078); force (-0.0885, -0.0684, 0.0631)
O11: at (-2.928, -2.202, -1.170); force (0.0202, 0.0386, -0.0088)
H12: at (6.639, 1.550, 1.767); force (0.1149, -0.0442, -0.0676)
H13: at (4.545, 0.996, 3.489); force (-0.0592, -0.1337, 0.1677)
H14: at (5.406, 4.111, 3.023); force (0.0079, -0.0302, 0.0160)
H15: at (5.075, -1.942, 0.102); force (0.1622, 0.0023, -0.0068)
H16: at (2.335, -2.349, 1.912); force (-0.0057, 0.0004, 0.0673)
H17: at (0.272, -4.020, -1.684); force (0.1038, 0.0226, 0.0277)
H18: at (0.022, 2.771, -2.987); force (0.0004, 0.1244, -0.0522)
H19: at (0.450, -0.106, -4.190); force (-0.0109, 0.0235, 0.0540)
H20: at (-4.737, 3.414, -0.610); force (-0.0043, 0.0177, -0.0147)
H21: at (-8.227, 0.427, 0.983); force (-0.0227, 0.0044, 0.0109)
H22: at (-5.811, -4.169, 0.502); force (0.0123, 0.0268, -0.0111)